# Reaction enthalpies from bond strengths, calculated (gas phase, 298.15 K, bond dissociation enthalpies in kJ/mol, ±2 kJ/mol)

CS(=O)(=O)COCCN + N -> NCN + COCS(C)(=O)=O
Broken: C-C in CS(=O)(=O)COCCN 346.1, N-H in N 448.6
Formed: C-N in NCN 342.5, C-H in COCS(C)(=O)=O 410.5
ΔH = 794.7 - 753.0 = 41.7 kJ/mol